## Bond dissociation enthalpy by substituent (calculated, gas phase, 298.15 K, machine-learned potential, ±0.6 kcal/mol)

| substituent | molecule | product | bond dissociation enthalpy (kcal/mol) |
| --- | --- | --- | --- |
| carbamoyl | COC(=O)c1ncc(C(N)=O)cn1 | COC(=O)c1n[c]c(C(N)=O)cn1 + [H] | 104.1 |
| hydroxy | COC(=O)c1ncc(O)cn1 | COC(=O)c1n[c]c(O)cn1 + [H] | 105.2 |
| isopropyl | COC(=O)c1ncc(C(C)C)cn1 | COC(=O)c1n[c]c(C(C)C)cn1 + [H] | 105.4 |
| hydroxymethyl | COC(=O)c1ncc(CO)cn1 | COC(=O)c1n[c]c(CO)cn1 + [H] | 105.8 |
| phenyl | COC(=O)c1ncc(-c2ccccc2)cn1 | COC(=O)c1n[c]c(-c2ccccc2)cn1 + [H] | 106.2 |
| benzyl | COC(=O)c1ncc(Cc2ccccc2)cn1 | COC(=O)c1n[c]c(Cc2ccccc2)cn1 + [H] | 106.5 |
| formyl | COC(=O)c1ncc(C=O)cn1 | COC(=O)c1n[c]c(C=O)cn1 + [H] | 106.6 |
| trifluoromethyl | COC(=O)c1ncc(C(F)(F)F)cn1 | COC(=O)c1n[c]c(C(F)(F)F)cn1 + [H] | 107.5 |
| acetamido | COC(=O)c1ncc(NC(C)=O)cn1 | COC(=O)c1n[c]c(NC(C)=O)cn1 + [H] | 107.7 |
| carboxy | COC(=O)c1ncc(C(=O)O)cn1 | COC(=O)c1n[c]c(C(=O)O)cn1 + [H] | 107.8 |
| methylsulfonyl | COC(=O)c1ncc(S(C)(=O)=O)cn1 | COC(=O)c1n[c]c(S(C)(=O)=O)cn1 + [H] | 107.9 |
| nitro | COC(=O)c1ncc([N+](=O)[O-])cn1 | COC(=O)c1n[c]c([N+](=O)[O-])cn1 + [H] | 109.0 |